Computed conformers (gas phase, atoms numbered as in the SMILES, hydrogens last, ±0.4 kJ/mol)

CCC[C@H](O)CC(C)=O:

conformer	shape	energy above the lowest (kJ/mol)
1	C1-C2-C3-C4 -180°; C2-C3-C4-O5 -62°; C3-C4-O5-H18 175°; C3-C4-C6-C7 -179°; C4-C6-C7-C8 175°; hydrogen bond O5-H···O9 2.09 Å	0.0
2	C1-C2-C3-C4 -61°; C2-C3-C4-O5 -57°; C3-C4-O5-H18 176°; C3-C4-C6-C7 -179°; C4-C6-C7-C8 173°; hydrogen bond O5-H···O9 2.09 Å	1.2
3	C1-C2-C3-C4 58°; C2-C3-C4-O5 -179°; C3-C4-O5-H18 174°; C3-C4-C6-C7 179°; C4-C6-C7-C8 175°; hydrogen bond O5-H···O9 2.08 Å	4.8
4	C1-C2-C3-C4 177°; C2-C3-C4-O5 -60°; C3-C4-O5-H18 -68°; C3-C4-C6-C7 67°; C4-C6-C7-C8 -165°; hydrogen bond O5-H···O9 2.04 Å	5.3
5	C1-C2-C3-C4 -62°; C2-C3-C4-O5 -54°; C3-C4-O5-H18 -68°; C3-C4-C6-C7 67°; C4-C6-C7-C8 -164°; hydrogen bond O5-H···O9 2.04 Å	6.7

CCC[C@H](O)CC(C)C:

conformer	shape	energy above the lowest (kJ/mol)
1	C1-C2-C3-C4 -180°; C2-C3-C4-O5 -59°; C3-C4-O5-H18 -63°; C3-C4-C6-C7 179°; C4-C6-C7-C8 -176°	0.0
2	C1-C2-C3-C4 175°; C2-C3-C4-O5 -175°; C3-C4-O5-H18 52°; C3-C4-C6-C7 176°; C4-C6-C7-C8 -178°	0.2
3	C1-C2-C3-C4 -177°; C2-C3-C4-O5 -61°; C3-C4-O5-H18 64°; C3-C4-C6-C7 -59°; C4-C6-C7-C8 -180°	1.7
4	C1-C2-C3-C4 -177°; C2-C3-C4-O5 68°; C3-C4-O5-H18 -73°; C3-C4-C6-C7 -55°; C4-C6-C7-C8 179°	3.3
5	C1-C2-C3-C4 -178°; C2-C3-C4-O5 -60°; C3-C4-O5-H18 59°; C3-C4-C6-C7 -161°; C4-C6-C7-C8 171°	4.5

CCC[C@H](O)CC=[N+]=[N-]:

conformer	shape	energy above the lowest (kJ/mol)
1	C1-C2-C3-C4 180°; C2-C3-C4-O5 -62°; C3-C4-O5-H18 -175°; C3-C4-C6-C7 179°; C4-C6-C7-N8 -112°	0.0
2	C1-C2-C3-C4 179°; C2-C3-C4-O5 -63°; C3-C4-O5-H18 -178°; C3-C4-C6-C7 176°; C4-C6-C7-N8 82°	1.4
3	C1-C2-C3-C4 178°; C2-C3-C4-O5 -61°; C3-C4-O5-H18 -63°; C3-C4-C6-C7 66°; C4-C6-C7-N8 -90°	3.2
4	C1-C2-C3-C4 177°; C2-C3-C4-O5 -61°; C3-C4-O5-H18 -69°; C3-C4-C6-C7 64°; C4-C6-C7-N8 108°	3.2
5	C1-C2-C3-C4 174°; C2-C3-C4-O5 -179°; C3-C4-O5-H18 172°; C3-C4-C6-C7 56°; C4-C6-C7-N8 -113°	5.8

CCC[C@H](O)CCN:

conformer	shape	energy above the lowest (kJ/mol)
1	C1-C2-C3-C4 -179°; C2-C3-C4-O5 -58°; C3-C4-O5-H17 -166°; C3-C4-C6-C7 -173°; C4-C6-C7-N8 -64°; hydrogen bond O5-H···N8 1.96 Å	0.0
2	C1-C2-C3-C4 -65°; C2-C3-C4-O5 75°; C3-C4-O5-H17 -169°; C3-C4-C6-C7 -169°; C4-C6-C7-N8 -64°; hydrogen bond O5-H···N8 1.97 Å	9.3
3	C1-C2-C3-C4 -180°; C2-C3-C4-O5 -58°; C3-C4-O5-H17 -60°; C3-C4-C6-C7 -170°; C4-C6-C7-N8 69°	17.0
4	C1-C2-C3-C4 57°; C2-C3-C4-O5 -179°; C3-C4-O5-H17 64°; C3-C4-C6-C7 -174°; C4-C6-C7-N8 68°	18.3
5	C1-C2-C3-C4 -173°; C2-C3-C4-O5 64°; C3-C4-O5-H17 56°; C3-C4-C6-C7 -178°; C4-C6-C7-N8 57°	18.3